## Conformers (calculated, isolated molecules, atoms numbered as in the SMILES, hydrogens last, machine-learned potential, ±0.1 kcal/mol)

### FC(F)(F)Oc1nc(Cc2nnc[nH]2)c[nH]1

conformer: shape, ΔE (kcal/mol)
1: F1-C2-O5-C6 180°; C2-O5-C6-N7 0°; N7-C8-C9-C10 -55°; C8-C9-C10-N11 -139°; hydrogen bond N14-H···N7 2.24 Å, 0.00
2: F1-C2-O5-C6 -70°; C2-O5-C6-N7 50°; N7-C8-C9-C10 -54°; C8-C9-C10-N11 -139°; hydrogen bond N14-H···N7 2.24 Å, 0.45

### CO[C@H](O)/C=C/C(F)(F)F

1: C1-O2-C3-O4 -67°; O2-C3-O4-H15 -66°; O2-C3-C5-C6 -1°; C5-C6-C7-F8 123°, 0.00
2: C1-O2-C3-O4 -66°; O2-C3-O4-H15 -61°; O2-C3-C5-C6 141°; C5-C6-C7-F8 -1°, 0.31
3: C1-O2-C3-O4 65°; O2-C3-O4-H15 62°; O2-C3-C5-C6 131°; C5-C6-C7-F8 0°, 0.95
4: C1-O2-C3-O4 -68°; O2-C3-O4-H15 -62°; O2-C3-C5-C6 -129°; C5-C6-C7-F8 -119°, 1.30
5: C1-O2-C3-O4 -65°; O2-C3-O4-H15 90°; O2-C3-C5-C6 133°; C5-C6-C7-F8 -121°, 2.28

### OB(O)/C=C/[C@H](O)Oc1ccccc1

1: H15-O1-B2-O3 -1°; O1-B2-O3-H16 180°; O1-B2-C4-C5 -5°; C4-C5-C6-O7 124°; C5-C6-O7-H20 177°, 0.00
2: H15-O1-B2-O3 -179°; O1-B2-O3-H16 0°; O1-B2-C4-C5 3°; C4-C5-C6-O7 -122°; C5-C6-O7-H20 -179°, 0.14
3: H15-O1-B2-O3 -1°; O1-B2-O3-H16 -180°; O1-B2-C4-C5 -1°; C4-C5-C6-O7 -110°; C5-C6-O7-H20 -56°, 0.83
4: H15-O1-B2-O3 -179°; O1-B2-O3-H16 1°; O1-B2-C4-C5 -176°; C4-C5-C6-O7 -10°; C5-C6-O7-H20 -179°, 0.88

### OB(O)/C=C\[C@H](O)Oc1ccccc1

1: H15-O1-B2-O3 -175°; O1-B2-O3-H16 1°; O1-B2-C4-C5 24°; C4-C5-C6-O7 -62°; C5-C6-O7-H20 -50°; hydrogen bond O1-H···O7 1.85 Å, 0.00
2: H15-O1-B2-O3 2°; O1-B2-O3-H16 -179°; O1-B2-C4-C5 17°; C4-C5-C6-O7 -76°; C5-C6-O7-H20 73°; hydrogen bond O7-H···O1 2.06 Å, 3.68
3: H15-O1-B2-O3 0°; O1-B2-O3-H16 1°; O1-B2-C4-C5 -175°; C4-C5-C6-O7 -154°; C5-C6-O7-H20 177°, 7.55

### O=C(O)[C@H]1CC[C@H]2[C@H](C1)N(C(=O)O)C[C@]2(O)[N+](=O)[O-]

1: O1-C2-O3-H20 -1°; O1-C2-C4-C5 -20°; C8-N10-C11-O12 -12°; N10-C11-O13-H30 179°; C14-C15-O16-H33 -160°; C2 on C4 equatorial; C15 on C7 equatorial; N10 on C8 equatorial, 0.00
2: O1-C2-O3-H20 0°; O1-C2-C4-C5 -101°; C8-N10-C11-O12 -12°; N10-C11-O13-H30 179°; C14-C15-O16-H33 -161°; C2 on C4 equatorial; C15 on C7 equatorial; N10 on C8 equatorial, 0.17
3: O1-C2-O3-H20 1°; O1-C2-C4-C5 -98°; C8-N10-C11-O12 -11°; N10-C11-O13-H30 179°; C14-C15-O16-H33 -83°; C2 on C4 equatorial; C15 on C7 equatorial; N10 on C8 equatorial, 0.25
4: O1-C2-O3-H20 -1°; O1-C2-C4-C5 -15°; C8-N10-C11-O12 165°; N10-C11-O13-H30 -178°; C14-C15-O16-H33 -156°; C2 on C4 equatorial; C15 on C7 equatorial; N10 on C8 equatorial; hydrogen bond O16-H···O19 2.03 Å, 0.45
5: O1-C2-O3-H20 0°; O1-C2-C4-C5 123°; C8-N10-C11-O12 163°; N10-C11-O13-H30 -179°; C14-C15-O16-H33 -81°; C2 on C4 equatorial; C15 on C7 equatorial; N10 on C8 equatorial, 1.03

### O=C(O)[C@H]1CC[C@@H]2[C@H](C1)N(C(=O)O)C[C@@]2(O)[N+](=O)[O-]

1: O1-C2-O3-H20 0°; O1-C2-C4-C5 -106°; C8-N10-C11-O12 -2°; N10-C11-O13-H30 180°; C14-C15-O16-H33 84°; C2 on C4 equatorial; C15 on C7 axial; N10 on C8 equatorial; hydrogen bond O16-H···O18 2.04 Å, 0.00
2: O1-C2-O3-H20 1°; O1-C2-C4-C5 -109°; C8-N10-C11-O12 178°; N10-C11-O13-H30 -180°; C14-C15-O16-H33 81°; C2 on C4 equatorial; C15 on C7 axial; N10 on C8 equatorial, 0.03
3: O1-C2-O3-H20 -1°; O1-C2-C4-C5 -19°; C8-N10-C11-O12 177°; N10-C11-O13-H30 180°; C14-C15-O16-H33 84°; C2 on C4 equatorial; C15 on C7 axial; N10 on C8 equatorial; hydrogen bond O16-H···O18 2.04 Å, 0.10
4: O1-C2-O3-H20 -1°; O1-C2-C4-C5 0°; C8-N10-C11-O12 -9°; N10-C11-O13-H30 -180°; C14-C15-O16-H33 145°; hydrogen bond O16-H···O18 1.97 Å, 1.39
5: O1-C2-O3-H20 -1°; O1-C2-C4-C5 -11°; C8-N10-C11-O12 -8°; N10-C11-O13-H30 179°; C14-C15-O16-H33 88°; hydrogen bond O16-H···O19 2.01 Å, 2.03